**Bond dissociation enthalpies, computed (isolated molecules, 298.15 K, machine-learned potential, ±2 kJ/mol)**

C#Cc1c[nH]c2cc(C=O)ccc12:

bond  radicals formed                                   bond dissociation enthalpy (kJ/mol)
C-C   [C]#C + O=Cc1ccc2[c]c[nH]c2c1                     620.0
C-H   [C]#Cc1c[nH]c2cc(C=O)ccc12 + [H] (hydrogen atom)  526.1
C-H   C#Cc1[c][nH]c2cc(C=O)ccc12 + [H] (hydrogen atom)  502.9
C-H   C#Cc1c[nH]c2[c]c(C=O)ccc12 + [H] (hydrogen atom)  480.1
C-H   C#Cc1c[nH]c2cc(C=O)c[c]c12 + [H] (hydrogen atom)  478.8
C-H   C#Cc1c[nH]c2cc(C=O)[c]cc12 + [H] (hydrogen atom)  476.2
C-C   C#Cc1c[nH]c2c[c]ccc12 + [CH]=O (formyl radical)   421.1
C-H   C#Cc1c[nH]c2cc([C]=O)ccc12 + [H] (hydrogen atom)  380.4
N-H   C#CC1=C[N]c2cc(C=O)ccc21 + [H] (hydrogen atom)    377.0

C=Cc1cc(Br)nc(C(=O)OC)c1:

bond  radicals formed                                     bond dissociation enthalpy (kJ/mol)
C-C   [CH]=C (vinyl radical) + COC(=O)c1c[c]cc(Br)n1      487.7
C-H   C=Cc1[c]c(C(=O)OC)nc(Br)c1 + [H] (hydrogen atom)    481.8
C-H   C=Cc1[c]c(Br)nc(C(=O)OC)c1 + [H] (hydrogen atom)    477.7
C-H   [CH]=Cc1cc(Br)nc(C(=O)OC)c1 + [H] (hydrogen atom)   466.1
C-H   C=[C]c1cc(Br)nc(C(=O)OC)c1 + [H] (hydrogen atom)    436.1
C-C   C=Cc1c[c]nc(Br)c1 + CO[C]=O                         423.8
C-O   C=Cc1cc(Br)nc([C]=O)c1 + C[O] (methoxy radical)     423.1
C-H   [CH2]OC(=O)c1cc(C=C)cc(Br)n1 + [H] (hydrogen atom)  415.1
C-O   C=Cc1cc(Br)nc(C([O])=O)c1 + [CH3] (methyl radical)  369.2
C-Br  C=Cc1c[c]nc(C(=O)OC)c1 + [Br] (bromine atom)        324.6

Cc1ccc([SiH2]CC2CO2)cc1:

bond  radicals formed                                    bond dissociation enthalpy (kJ/mol)
C-H   Cc1[c]cc([SiH2]CC2CO2)cc1 + [H] (hydrogen atom)    470.1
C-H   Cc1c[c]c([SiH2]CC2CO2)cc1 + [H] (hydrogen atom)    464.6
C-H   Cc1ccc([SiH2]CC2[CH]O2)cc1 + [H] (hydrogen atom)   433.5
C-C   [CH3] (methyl radical) + [c]1ccc([SiH2]CC2CO2)cc1  432.3
C-Si  Cc1cc[c]cc1 + [SiH2]CC1CO1                         423.5
C-H   Cc1ccc([SiH2]C[C]2CO2)cc1 + [H] (hydrogen atom)    423.5
C-H   Cc1ccc([SiH2][CH]C2CO2)cc1 + [H] (hydrogen atom)   398.1
C-C   [CH2][SiH2]c1ccc(C)cc1 + [CH]1CO1                  397.1
Si-H  Cc1ccc([SiH]CC2CO2)cc1 + [H] (hydrogen atom)       383.4
C-H   [CH2]c1ccc([SiH2]CC2CO2)cc1 + [H] (hydrogen atom)  374.5
C-Si  Cc1ccc([SiH2])cc1 + [CH2]C1CO1                     353.9

OCc1ccccc1C(F)F:

bond  radicals formed                               bond dissociation enthalpy (kJ/mol)
C-H   OCc1cc[c]cc1C(F)F + [H] (hydrogen atom)       474.5
C-H   OCc1ccc[c]c1C(F)F + [H] (hydrogen atom)       472.8
C-H   OCc1c[c]ccc1C(F)F + [H] (hydrogen atom)       472.4
C-H   OCc1[c]cccc1C(F)F + [H] (hydrogen atom)       472.3
C-F   OCc1ccccc1[CH]F + [F] (fluorine atom)         448.9
C-C   OCc1[c]cccc1 + F[CH]F                         442.4
O-H   [O]Cc1ccccc1C(F)F + [H] (hydrogen atom)       441.9
C-C   [CH2]O + FC(F)c1[c]cccc1                      416.0
C-H   OCc1ccccc1[C](F)F + [H] (hydrogen atom)       399.7
C-H   O[CH]c1ccccc1C(F)F + [H] (hydrogen atom)      346.6
C-O   [OH] (hydroxyl radical) + [CH2]c1ccccc1C(F)F  342.6

CC(C)CC(=O)c1cccc(F)c1:

bond  radicals formed                                     bond dissociation enthalpy (kJ/mol)
C-F   CC(C)CC(=O)c1c[c]ccc1 + [F] (fluorine atom)         528.2
C-H   CC(C)CC(=O)c1cc[c]c(F)c1 + [H] (hydrogen atom)      482.7
C-H   CC(C)CC(=O)c1[c]c(F)ccc1 + [H] (hydrogen atom)      478.3
C-H   CC(C)CC(=O)c1c[c]cc(F)c1 + [H] (hydrogen atom)      473.2
C-H   CC(C)CC(=O)c1[c]ccc(F)c1 + [H] (hydrogen atom)      471.6
C-H   [CH2]C(C)CC(=O)c1cccc(F)c1 + [H] (hydrogen atom)    426.5
C-C   CC(C)C[C]=O + Fc1c[c]ccc1                           408.3
C-H   C[C](C)CC(=O)c1cccc(F)c1 + [H] (hydrogen atom)      404.5
C-H   CC(C)[CH]C(=O)c1cccc(F)c1 + [H] (hydrogen atom)     384.9
C-C   [CH3] (methyl radical) + C[CH]CC(=O)c1cccc(F)c1     369.9
C-C   [CH2]C(C)C + O=[C]c1cccc(F)c1                       355.6
C-C   C[CH]C (isopropyl radical) + [CH2]C(=O)c1cccc(F)c1  346.1

COc1ccc(CO)s1:

bond  radicals formed                             bond dissociation enthalpy (kJ/mol)
C-H   COc1[c]cc(CO)s1 + [H] (hydrogen atom)       486.2
C-H   COc1c[c]c(CO)s1 + [H] (hydrogen atom)       480.7
O-H   COc1ccc(C[O])s1 + [H] (hydrogen atom)       445.2
C-C   COc1cc[c]s1 + [CH2]O                        438.4
C-O   C[O] (methoxy radical) + OCc1cc[c]s1        429.0
C-H   [CH2]Oc1ccc(CO)s1 + [H] (hydrogen atom)     415.1
C-H   COc1ccc([CH]O)s1 + [H] (hydrogen atom)      347.8
C-O   [CH2]c1ccc(OC)s1 + [OH] (hydroxyl radical)  327.2
C-O   [CH3] (methyl radical) + [O]c1ccc(CO)s1     207.3

N#CCNCC1CC1:

bond  radicals formed                       bond dissociation enthalpy (kJ/mol)
C-C   [C]#N + [CH2]NCC1CC1                  470.1
C-H   N#CCNCC1[CH]C1 + [H] (hydrogen atom)  456.6
C-H   N#CCNC[C]1CC1 + [H] (hydrogen atom)   450.3
N-H   N#CC[N]CC1CC1 + [H] (hydrogen atom)   410.5
C-C   [CH2]NCC#N + [CH]1CC1                 392.5
C-H   N#CCN[CH]C1CC1 + [H] (hydrogen atom)  389.3
C-N   N#CC[NH] + [CH2]C1CC1                 350.4
C-H   N#C[CH]NCC1CC1 + [H] (hydrogen atom)  347.0
C-N   [CH2]C#N + [NH]CC1CC1                 316.3

NC(Br)C(=O)NCC(F)(F)F:

bond  radicals formed                                 bond dissociation enthalpy (kJ/mol)
C-F   NC(Br)C(=O)NC[C](F)F + [F] (fluorine atom)      534.5
N-H   NC(Br)C(=O)[N]CC(F)(F)F + [H] (hydrogen atom)   454.2
N-H   [NH]C(Br)C(=O)NCC(F)(F)F + [H] (hydrogen atom)  432.9
C-N   NC(Br)[C]=O + [NH]CC(F)(F)F                     418.9
C-N   [NH]C(=O)C(N)Br + [CH2]C(F)(F)F                 407.7
C-H   NC(Br)C(=O)N[CH]C(F)(F)F + [H] (hydrogen atom)  398.2
C-C   [CH2]NC(=O)C(N)Br + F[C](F)F                    386.2
C-H   N[C](Br)C(=O)NCC(F)(F)F + [H] (hydrogen atom)   358.4
C-C   N[CH]Br + O=[C]NCC(F)(F)F                       357.5
C-N   [NH2] (amino radical) + O=C([CH]Br)NCC(F)(F)F   355.4
C-Br  N[CH]C(=O)NCC(F)(F)F + [Br] (bromine atom)      248.3